Calculated reaction enthalpies from bond strengths (gas phase, 298.15 K, bond dissociation enthalpies in kJ/mol, ±2 kJ/mol)

COC(=O)CCCBr + BrBr -> COC(=O)CBr + BrCCBr; broken C-C in COC(=O)CCCBr 355, Br-Br in BrBr 192; formed C-Br in COC(=O)CBr 263, C-Br in BrCCBr 287; ΔH 547 - 550 = -3 kJ/mol